**Enthalpies of homolysis of CC(=O)NCNc1cccc(Cl)c1, computed (gas phase, 298.15 K, machine-learned potential, ±2 kJ/mol)**

{"bond": "C-C", "radicals_formed": "methyl radical ([CH3]) + O=[C]NCNc1cccc(Cl)c1", "enthalpy_of_homolysis_kj_per_mol": 374}
{"bond": "C-N", "radicals_formed": "acetyl radical (C[C]=O) + [NH]CNc1cccc(Cl)c1", "enthalpy_of_homolysis_kj_per_mol": 410}
{"bond": "C-N", "radicals_formed": "CC([NH])=O + [CH2]Nc1cccc(Cl)c1", "enthalpy_of_homolysis_kj_per_mol": 378}
{"bond": "C-N", "radicals_formed": "[CH2]NC(C)=O + [NH]c1cccc(Cl)c1", "enthalpy_of_homolysis_kj_per_mol": 298}
{"bond": "C-N", "radicals_formed": "CC(=O)NC[NH] + Clc1c[c]ccc1", "enthalpy_of_homolysis_kj_per_mol": 430}
{"bond": "C-Cl", "radicals_formed": "CC(=O)NCNc1c[c]ccc1 + chlorine atom ([Cl])", "enthalpy_of_homolysis_kj_per_mol": 405}
{"bond": "C-H", "radicals_formed": "[CH2]C(=O)NCNc1cccc(Cl)c1 + hydrogen atom ([H])", "enthalpy_of_homolysis_kj_per_mol": 412}
{"bond": "N-H", "radicals_formed": "CC(=O)[N]CNc1cccc(Cl)c1 + hydrogen atom ([H])", "enthalpy_of_homolysis_kj_per_mol": 452}
{"bond": "C-H", "radicals_formed": "CC(=O)N[CH]Nc1cccc(Cl)c1 + hydrogen atom ([H])", "enthalpy_of_homolysis_kj_per_mol": 392}
{"bond": "N-H", "radicals_formed": "CC(=O)NC[N]c1cccc(Cl)c1 + hydrogen atom ([H])", "enthalpy_of_homolysis_kj_per_mol": 381}
{"bond": "C-H", "radicals_formed": "CC(=O)NCNc1[c]ccc(Cl)c1 + hydrogen atom ([H])", "enthalpy_of_homolysis_kj_per_mol": 470}
{"bond": "C-H", "radicals_formed": "CC(=O)NCNc1c[c]cc(Cl)c1 + hydrogen atom ([H])", "enthalpy_of_homolysis_kj_per_mol": 471}
{"bond": "C-H", "radicals_formed": "CC(=O)NCNc1cc[c]c(Cl)c1 + hydrogen atom ([H])", "enthalpy_of_homolysis_kj_per_mol": 483}
{"bond": "C-H", "radicals_formed": "CC(=O)NCNc1[c]c(Cl)ccc1 + hydrogen atom ([H])", "enthalpy_of_homolysis_kj_per_mol": 482}